Calculated positions (Å), relaxed positions (Å), forces (eV/Å, ±0.009) and work on the way back, half of force times distance (eV), distorted molecules. Atoms in the order of the SMILES, hydrogens last

CCC1=C[C@H]1O

atom  x (Å)   y (Å)   z (Å)   x0 (Å)  y0 (Å)  z0 (Å)  Fx (eV/Å)  Fy (eV/Å)  Fz (eV/Å)  work (eV)
C1    -1.517  1.301   -0.561  -1.465  1.378   -0.489  5.030      7.021      6.835      0.647
C2    -0.591  0.634   0.583   -0.666  0.700   0.614   -6.036     6.125      0.164      0.431
C3    0.102   -0.367  0.114   0.155   -0.422  0.111   5.801      -7.877     -3.029     0.375
C4    0.510   -1.165  -0.845  0.578   -1.139  -0.899  -0.377     0.770      1.057      -0.031
C5    1.134   -1.604  0.367   1.123   -1.495  0.430   1.944      6.999      -2.142     0.303
O6    2.509   -1.251  0.615   2.458   -1.208  0.790   -2.761     -8.186     4.197      0.262
H7    -0.892  1.836   -1.188  -0.802  1.790   -1.248  1.458      0.365      -1.872     0.113
H8    -2.158  0.804   -1.008  -2.127  0.663   -0.977  -5.600     -5.388     -4.011     0.231
H9    -2.079  2.257   -0.165  -2.074  2.188   -0.091  0.688      -1.970     0.024      0.071
H10   -1.308  0.305   1.277   -1.328  0.319   1.395   -0.849     -0.681     1.416      0.087
H11   -0.060  1.397   1.099   -0.007  1.416   1.109   0.707      0.657      0.226      0.026
H12   0.582   -1.427  -1.833  0.579   -1.332  -1.958  -0.233     -0.273     -2.311     0.132
H13   0.744   -2.299  0.905   0.832   -2.400  0.949   -1.379     -4.617     3.429      0.248
H14   2.710   -0.523  0.225   2.744   -0.459  0.263   1.604      7.055      -3.984     0.177

Sum of the work: 3.072 eV. Energy above the relaxed shape: 2.957 eV

C=C/C=C\C(=O)CSC

atom  x (Å)   y (Å)   z (Å)   x0 (Å)  y0 (Å)  z0 (Å)  Fx (eV/Å)  Fy (eV/Å)  Fz (eV/Å)  work (eV)
C1    2.995   2.362   0.512   2.862   2.441   0.584   -9.591     2.904      8.230      1.049
C2    1.865   1.779   0.240   1.859   1.677   0.128   -1.109     -4.816     -6.840     0.632
C3    0.488   1.854   0.668   0.567   1.670   0.790   -0.229     -2.643     3.216      0.430
C4    -0.536  0.869   0.602   -0.522  0.947   0.463   2.628      1.166      -5.665     0.458
C5    -0.895  -0.002  -0.732  -0.633  0.005   -0.670  22.404     6.817      2.683      3.042
O6    0.257   -0.319  -1.382  0.293   -0.307  -1.399  -5.336     1.096      1.610      -0.103
C7    -1.946  -0.594  -0.842  -1.990  -0.632  -0.863  -13.802    -8.701     -3.517     0.506
S8    -2.265  -1.808  0.446   -2.240  -1.885  0.418   1.699      -1.940     0.063      0.095
C9    -0.918  -3.080  -0.106  -0.935  -3.038  -0.040  2.532      3.755      3.801      0.183
H10   2.767   3.124   1.360   2.734   3.069   1.455   0.992      -0.888     -0.965     -0.038
H11   3.801   2.513   0.126   3.827   2.452   0.098   9.033      0.421      -4.814     0.172
H12   1.907   1.008   -0.697  1.987   1.047   -0.739  0.044      1.724      2.088      -0.008
H13   0.510   2.305   1.660   0.482   2.332   1.645   -0.823     0.835      0.002      0.023
H14   -1.391  1.046   1.088   -1.412  1.058   1.067   -2.865     0.725      2.592      0.007
H15   -2.054  -1.203  -1.791  -2.045  -1.083  -1.851  -0.023     1.174      0.758      0.048
H16   -2.756  0.045   -0.654  -2.795  0.089   -0.733  -1.624     0.957      -0.278     0.064
H17   0.198   -2.566  -0.036  0.044   -2.565  0.007   -2.971     -0.964     -0.373     0.220
H18   -1.085  -3.404  -1.057  -1.106  -3.430  -1.040  -0.663     -1.093     -2.304     0.002
H19   -0.907  -3.786  0.713   -0.978  -3.851  0.679   -0.295     -0.529     -0.286     0.033

Sum of the work: 6.813 eV. Energy above the relaxed shape: 6.331 eV

O=NOCCF

atom  x (Å)   y (Å)   z (Å)   x0 (Å)  y0 (Å)  z0 (Å)  Fx (eV/Å)  Fy (eV/Å)  Fz (eV/Å)  work (eV)
O1    -0.018  -1.779  -2.482  0.024   -1.764  -2.474  1.304      1.101      1.426      0.041
N2    0.528   -1.193  -1.575  0.520   -1.219  -1.569  -1.038     -1.183     -1.799     0.014
O3    -0.366  -1.066  -0.537  -0.416  -1.071  -0.492  -0.637     0.296      1.141      0.041
C4    0.178   -0.326  0.590   0.191   -0.330  0.563   1.243      0.262      -2.010     0.035
C5    -0.334  1.087   0.579   -0.316  1.086   0.574   0.620      0.299      -0.134     0.006
F6    0.176   1.764   -0.531  0.156   1.753   -0.542  -0.266     -0.336     0.235      0.003
H7    1.274   -0.337  0.418   1.272   -0.346  0.437   -0.536     0.118      0.489      0.005
H8    -0.089  -0.834  1.483   -0.074  -0.826  1.497   -0.246     -0.495     0.658      0.001
H9    0.044   1.626   1.454   0.044   1.608   1.460   -0.275     -0.182     -0.007     0.002
H10   -1.415  1.106   0.528   -1.403  1.110   0.545   -0.167     0.121      0.001      -0.001

Sum of the work: 0.146 eV. Energy above the relaxed shape: 0.144 eV

CO/C=C/C(=O)Cc1ccc(C#N)cc1

atom  x (Å)   y (Å)   z (Å)   x0 (Å)  y0 (Å)  z0 (Å)  Fx (eV/Å)  Fy (eV/Å)  Fz (eV/Å)  work (eV)
C1    2.135   2.174   -2.485  2.134   2.231   -2.458  -0.701     4.360      1.312      0.142
O2    0.832   2.917   -2.585  0.876   2.883   -2.572  0.378      -1.388     1.291      0.040
C3    -0.001  2.726   -1.530  0.014   2.680   -1.575  1.465      -1.954     -0.727     0.072
C4    0.246   1.814   -0.462  0.192   1.933   -0.472  -5.093     4.734      -2.477     0.432
C5    -0.862  1.822   0.473   -0.902  1.850   0.507   -4.479     0.875      1.331      0.124
O6    -2.001  2.408   0.347   -1.977  2.403   0.365   3.598      -1.571     0.002      0.047
C7    -0.656  0.955   1.737   -0.629  0.984   1.730   5.599      0.157      -2.256     0.086
C8    -0.552  -0.521  1.322   -0.570  -0.468  1.333   -1.418     3.758      0.718      0.116
C9    -1.687  -1.001  0.793   -1.704  -1.082  0.793   -2.523     -2.674     -1.567     0.130
C10   -1.667  -2.373  0.380   -1.668  -2.408  0.395   -1.141     -0.140     -1.067     -0.005
C11   -0.448  -3.065  0.409   -0.486  -3.140  0.529   -0.437     -2.364     2.045      0.220
C12   -0.455  -4.556  0.176   -0.441  -4.512  0.117   0.348      2.743      -0.806     0.087
N13   -0.336  -5.596  -0.312  -0.400  -5.620  -0.219  -0.121     -0.684     0.275      0.025
C14   0.670   -2.509  1.121   0.653   -2.538  1.064   2.226      -6.273     -2.568     0.145
C15   0.568   -1.263  1.455   0.602   -1.209  1.462   3.548      3.852      2.437      0.173
H16   2.540   2.558   -3.419  2.697   2.507   -3.343  0.745      -0.698     0.266      0.086
H17   2.609   2.719   -1.545  2.656   2.567   -1.563  -0.389     -1.703     -1.952     0.138
H18   2.007   1.121   -2.402  2.001   1.150   -2.422  -0.148     -0.663     0.083      -0.010
H19   -0.938  3.261   -1.837  -0.917  3.205   -1.731  0.700      -0.786     1.512      0.109
H20   1.004   1.293   -0.068  1.102   1.386   -0.277  3.402      -1.548     0.143      0.080
H21   0.403   1.311   2.145   0.316   1.283   2.183   -1.908     -0.825     -0.614     0.083
H22   -1.297  1.101   2.502   -1.435  1.160   2.439   -2.505     0.616      1.994      0.128
H23   -2.637  -0.426  0.647   -2.615  -0.509  0.683   1.205      -0.394     0.380      0.036
H24   -2.620  -2.899  -0.037  -2.546  -2.882  -0.020  1.941      1.085      0.793      0.088
H25   1.737   -3.158  1.232   1.562   -3.112  1.169   -3.312     1.891      -0.286     0.342
H26   1.473   -0.764  1.889   1.485   -0.745  1.882   -0.978     -0.404     -0.259     -0.009

Sum of the work: 2.906 eV. Energy above the relaxed shape: 3.048 eV

CC(=O)NC[C@H](O)[C@@H](O)Cl

atom  x (Å)   y (Å)   z (Å)   x0 (Å)  y0 (Å)  z0 (Å)  Fx (eV/Å)  Fy (eV/Å)  Fz (eV/Å)  work (eV)
C1    0.983   -1.117  2.533   0.983   -1.117  2.533   -0.016     0.006      -0.011     0.000
C2    0.761   -0.980  1.052   0.761   -0.980  1.052   0.056      0.004      0.001      0.000
O3    1.702   -0.965  0.263   1.702   -0.965  0.263   -0.029     -0.008     0.019      0.000
N4    -0.517  -0.863  0.641   -0.517  -0.863  0.641   -0.062     -0.012     0.003      0.000
C5    -0.893  -0.824  -0.765  -0.893  -0.824  -0.765  0.061      0.003      0.092      0.000
C6    -0.430  0.410   -1.536  -0.430  0.410   -1.536  3.412      -0.514     4.931      0.000
O7    0.897   0.310   -2.005  0.897   0.310   -2.005  0.123      -0.018     -0.005     0.000
C8    -0.556  1.709   -0.746  -0.556  1.709   -0.746  0.082      -0.016     0.136      0.000
O9    -0.058  2.778   -1.476  -0.058  2.778   -1.476  -0.034     -0.016     -0.007     0.000
Cl10  -2.284  2.012   -0.388  -2.284  2.012   -0.388  -0.007     0.000      -0.011     0.000
H11   1.526   -2.042  2.714   1.526   -2.042  2.714   0.003      -0.009     0.000      0.000
H12   1.610   -0.294  2.867   1.610   -0.294  2.867   0.004      0.003      0.002      0.000
H13   0.058   -1.124  3.105   0.058   -1.124  3.105   0.003      0.000      0.004      0.000
H14   -1.245  -0.837  1.331   -1.245  -0.837  1.331   0.024      -0.002     -0.017     0.000
H15   -0.486  -1.700  -1.271  -0.486  -1.700  -1.271  0.000      0.003      0.000      0.000
H16   -1.978  -0.877  -0.800  -1.978  -0.877  -0.800  -0.009     0.001      -0.001     0.000
H17   -0.989  0.498   -2.313  -1.065  0.510   -2.419  -3.653     0.551      -5.133     0.414
H18   1.408   -0.140  -1.308  1.408   -0.140  -1.308  0.022      0.011      0.001      0.000
H19   -0.075  1.633   0.229   -0.075  1.633   0.229   -0.007     0.023      0.000      0.000
H20   0.646   2.403   -2.021  0.646   2.403   -2.021  0.027      -0.006     -0.004     0.000

Sum of the work: 0.414 eV. Energy above the relaxed shape: 0.364 eV

NC(=O)[C@H]1C=CCC[C@H]1CO

atom  x (Å)   y (Å)   z (Å)   x0 (Å)  y0 (Å)  z0 (Å)  Fx (eV/Å)  Fy (eV/Å)  Fz (eV/Å)  work (eV)
N1    -0.316  1.553   -1.856  -0.316  1.553   -1.856  -0.018     0.009      0.065      0.000
C2    -1.025  0.472   -1.463  -1.025  0.472   -1.463  0.052      0.013      -0.910     0.000
O3    -2.238  0.405   -1.615  -2.238  0.405   -1.615  -0.002     0.016      0.106      0.000
C4    -0.244  -0.646  -0.779  -0.244  -0.646  -0.779  -0.305     1.171      -1.177     0.000
C5    1.202   -0.697  -1.189  1.202   -0.697  -1.189  -0.012     0.029      0.164      0.000
C6    2.214   -0.379  -0.376  2.214   -0.379  -0.376  0.016      -0.002     0.028      0.000
C7    2.030   0.082   1.040   2.030   0.082   1.040   -0.166     -0.235     -0.165     0.000
C8    0.583   0.461   1.330   0.583   0.461   1.330   0.177      1.925      -0.140     0.000
C9    -0.437  -0.377  0.683   -0.377  -0.575  0.757   2.434      -7.837     2.531      0.943
C10   -1.805  -0.315  1.225   -1.805  -0.315  1.225   -1.348     1.502      -0.190     0.000
O11   -2.746  -1.191  0.647   -2.746  -1.191  0.647   0.324      -0.018     -0.020     0.000
H12   0.685   1.555   -1.799  0.685   1.555   -1.799  0.006      0.006      -0.016     0.000
H13   -0.797  2.295   -2.330  -0.797  2.295   -2.330  -0.024     0.053      0.013      0.000
H14   -0.741  -1.558  -1.109  -0.741  -1.558  -1.109  -0.059     0.018      0.339      0.000
H15   1.416   -1.025  -2.200  1.416   -1.025  -2.200  -0.057     -0.017     0.027      0.000
H16   3.230   -0.477  -0.740  3.230   -0.477  -0.740  -0.018     0.001      -0.002     0.000
H17   2.696   0.923   1.240   2.696   0.923   1.240   -0.064     0.030      0.016      0.000
H18   2.349   -0.720  1.713   2.349   -0.720  1.713   -0.039     -0.011     -0.006     0.000
H19   0.428   0.557   2.406   0.428   0.557   2.406   -0.152     -0.112     -0.092     0.000
H20   0.361   1.437   0.890   0.361   1.437   0.890   0.511      0.644      0.298      0.000
H21   -0.082  -1.563  1.123   -0.082  -1.563  1.123   -0.768     2.618      -1.003     0.000
H22   -1.848  -0.465  2.305   -1.848  -0.465  2.305   0.301      -0.042     -0.140     0.000
H23   -2.075  0.729   1.028   -2.075  0.729   1.028   -0.770     0.237      0.272      0.000
H24   -2.899  -0.857  -0.248  -2.899  -0.857  -0.248  -0.019     0.004      0.001      0.000

Sum of the work: 0.943 eV. Energy above the relaxed shape: 1.071 eV